# Enthalpies of homolysis, calculated (gas phase, 298.15 K, ±0.5 kcal/mol)

## COC(C)C[N+](=O)[O-]

bond: radicals formed, enthalpy of homolysis (kcal/mol)
C-O: [CH3] (methyl radical) + CC([O])C[N+](=O)[O-], 85.2
C-O: C[O] (methoxy radical) + C[CH]C[N+](=O)[O-], 85.6
C-C: CO[CH]C[N+](=O)[O-] + [CH3] (methyl radical), 85.3
C-C: C[CH]OC + [CH2][N+](=O)[O-], 86.3
C-H: [CH2]OC(C)C[N+](=O)[O-] + [H] (hydrogen atom), 96.4
C-H: CO[C](C)C[N+](=O)[O-] + [H] (hydrogen atom), 93.4
C-H: [CH2]C(C[N+](=O)[O-])OC + [H] (hydrogen atom), 102.3
C-H: COC(C)[CH][N+](=O)[O-] + [H] (hydrogen atom), 98.0
C-N: [CH2]C(C)OC + O=[N+][O-], 62.7

## C#CC1C=CC(c2ccc(C#N)cc2)C=C1

C-C: [C]#C + N#Cc1ccc(C2C=C[CH]C=C2)cc1, 98.9
C-C: C#CC1C=C[CH]C=C1 + N#Cc1cc[c]cc1, 80.2
C-C: C#CC1C=CC(c2cc[c]cc2)C=C1 + [C]#N, 134.3
C-H: [C]#CC1C=CC(c2ccc(C#N)cc2)C=C1 + [H] (hydrogen atom), 133.3
C-H: C#C[C]1C=CC(c2ccc(C#N)cc2)C=C1 + [H] (hydrogen atom), 68.2
C-H: C#CC1[C]=CC(c2ccc(C#N)cc2)C=C1 + [H] (hydrogen atom), 111.1
C-H: C#CC1C=[C]C(c2ccc(C#N)cc2)C=C1 + [H] (hydrogen atom), 110.5
C-H: C#CC1C=C[C](c2ccc(C#N)cc2)C=C1 + [H] (hydrogen atom), 71.2
C-H: C#CC1C=CC(c2[c]cc(C#N)cc2)C=C1 + [H] (hydrogen atom), 113.2
C-H: C#CC1C=CC(c2c[c]c(C#N)cc2)C=C1 + [H] (hydrogen atom), 114.3